Vibrations, calculated (gas phase, harmonic):

**Nc1ccc(C(=O)N[C@H]2OCCC[C@H]2/C=N/c2ncc[nH]2)cc1, C16H19N5O2**

Frequencies (harmonic, cm-1): 20, 34, 55, 59, 70, 75, 88, 116, 132, 146, 183, 189, 247, 261, 272, 291, 317, 332, 341, 380, 417, 418, 425, 469, 474, 500, 518, 558, 590, 607, 614, 640, 648, 655, 658, 698, 713, 728, 747, 782, 795, 831, 838, 842, 861, 872, 872, 894, 904, 930, 939, 965, 976, 994, 1004, 1010, 1031, 1041, 1053, 1066, 1089, 1105, 1125, 1134, 1142, 1146, 1162, 1177, 1195, 1199, 1216, 1250, 1291, 1295, 1305, 1314, 1325, 1332, 1342, 1348, 1358, 1376, 1381, 1394, 1407, 1409, 1433, 1464, 1486, 1490, 1499, 1503, 1515, 1547, 1571, 1574, 1626, 1655, 1673, 1674, 1753, 3010, 3039, 3040, 3064, 3085, 3092, 3095, 3116, 3117, 3172, 3177, 3190, 3210, 3259, 3286, 3573, 3574, 3603, 3678
Zero-point energy: 9.413 eV
Entropy at 298.15 K (vibrations below 60 cm^-1 counted as 60): 609.8 J/(mol K)
Rotational constants (GHz): 0.383, 0.199, 0.156

**Nc1ccc(C(=O)N[C@H]2OCCC[C@@H]2/C=N\c2ncc[nH]2)cc1, C16H19N5O2**

Frequencies (harmonic, cm-1): 22, 26, 30, 59, 68, 78, 94, 115, 129, 144, 185, 219, 248, 259, 290, 303, 312, 340, 363, 377, 390, 415, 436, 459, 491, 498, 531, 554, 577, 591, 614, 618, 636, 645, 648, 650, 713, 720, 742, 767, 782, 824, 832, 856, 860, 870, 880, 894, 920, 933, 938, 970, 982, 994, 998, 1004, 1032, 1055, 1084, 1093, 1101, 1115, 1131, 1139, 1141, 1146, 1164, 1188, 1204, 1217, 1227, 1246, 1277, 1285, 1304, 1311, 1325, 1334, 1337, 1368, 1371, 1380, 1384, 1387, 1404, 1420, 1438, 1466, 1479, 1484, 1496, 1507, 1510, 1551, 1572, 1593, 1629, 1655, 1673, 1696, 1726, 2987, 3013, 3017, 3042, 3074, 3087, 3094, 3102, 3115, 3170, 3173, 3193, 3211, 3261, 3291, 3513, 3570, 3673, 3675
Zero-point energy: 9.410 eV
Entropy at 298.15 K (vibrations below 60 cm^-1 counted as 60): 609.7 J/(mol K)
Rotational constants (GHz): 0.339, 0.182, 0.129

**Nc1ccc(C(F)F)cc1OC(F)(F)F, C8H6F5NO**

Frequencies (harmonic, cm-1): 20, 28, 64, 88, 111, 164, 214, 258, 300, 314, 349, 363, 416, 455, 458, 517, 527, 548, 552, 573, 634, 646, 662, 694, 757, 807, 818, 855, 892, 931, 972, 990, 1081, 1106, 1122, 1172, 1193, 1220, 1256, 1271, 1299, 1306, 1340, 1355, 1395, 1404, 1472, 1567, 1640, 1649, 1684, 3086, 3185, 3215, 3225, 3582, 3692
Zero-point energy: 3.812 eV
Entropy at 298.15 K (vibrations below 60 cm^-1 counted as 60): 479.2 J/(mol K)
Rotational constants (GHz): 1.021, 0.361, 0.286

**Nc1ccc(CCC[C@]23CCCC[C@H]2CCC3)o1, C16H25NO**

Frequencies (harmonic, cm-1): 14, 31, 43, 86, 106, 109, 154, 171, 182, 201, 232, 256, 290, 302, 308, 344, 363, 402, 419, 461, 462, 496, 587, 598, 613, 640, 652, 669, 693, 707, 743, 770, 782, 800, 811, 825, 843, 857, 880, 901, 920, 927, 942, 958, 983, 999, 1008, 1020, 1032, 1039, 1050, 1058, 1065, 1071, 1093, 1110, 1115, 1135, 1161, 1178, 1190, 1202, 1238, 1241, 1249, 1261, 1267, 1274, 1293, 1305, 1307, 1312, 1328, 1332, 1345, 1345, 1364, 1366, 1373, 1374, 1386, 1394, 1400, 1415, 1443, 1482, 1485, 1489, 1492, 1494, 1499, 1503, 1507, 1512, 1524, 1624, 1654, 1682, 3010, 3013, 3017, 3024, 3028, 3030, 3033, 3038, 3050, 3051, 3053, 3058, 3063, 3065, 3070, 3078, 3080, 3082, 3090, 3098, 3111, 3252, 3267, 3543, 3649
Zero-point energy: 10.568 eV
Entropy at 298.15 K (vibrations below 60 cm^-1 counted as 60): 545.3 J/(mol K)
Rotational constants (GHz): 0.648, 0.300, 0.272

**Nc1ccc(CCC[C@]23CCCC[C@@H]2CCC3)o1, C16H25NO**

Frequencies (harmonic, cm-1): 18, 21, 42, 72, 117, 139, 158, 169, 187, 229, 237, 284, 291, 302, 319, 350, 361, 420, 434, 451, 483, 502, 514, 589, 612, 629, 639, 667, 698, 740, 744, 772, 781, 798, 819, 827, 851, 855, 882, 901, 913, 936, 946, 960, 983, 990, 1001, 1018, 1021, 1029, 1045, 1073, 1078, 1088, 1108, 1112, 1118, 1134, 1148, 1170, 1194, 1216, 1224, 1241, 1242, 1253, 1266, 1272, 1288, 1295, 1302, 1311, 1326, 1335, 1336, 1345, 1356, 1370, 1372, 1377, 1381, 1388, 1410, 1412, 1441, 1482, 1484, 1487, 1492, 1497, 1499, 1507, 1508, 1516, 1523, 1623, 1654, 1683, 2967, 3012, 3015, 3026, 3029, 3032, 3034, 3042, 3044, 3047, 3055, 3066, 3067, 3071, 3073, 3078, 3082, 3085, 3091, 3098, 3106, 3254, 3268, 3543, 3651
Zero-point energy: 10.571 eV
Entropy at 298.15 K (vibrations below 60 cm^-1 counted as 60): 541.7 J/(mol K)
Rotational constants (GHz): 0.789, 0.261, 0.235

**Nc1ccc(CCCc2nc3ccc4c(c3s2)CC4)cc1, C18H18N2S**

Frequencies (harmonic, cm-1): 25, 46, 50, 65, 87, 121, 162, 166, 186, 212, 226, 250, 270, 306, 319, 333, 368, 401, 417, 424, 441, 457, 486, 495, 536, 542, 557, 603, 630, 651, 661, 668, 696, 718, 740, 748, 778, 818, 824, 829, 836, 848, 873, 883, 889, 939, 960, 962, 969, 972, 1011, 1033, 1045, 1051, 1062, 1097, 1098, 1120, 1133, 1146, 1154, 1191, 1200, 1206, 1214, 1228, 1233, 1235, 1266, 1282, 1298, 1301, 1330, 1356, 1361, 1374, 1384, 1389, 1436, 1468, 1469, 1473, 1480, 1489, 1490, 1497, 1558, 1562, 1613, 1633, 1641, 1655, 1672, 3020, 3041, 3046, 3060, 3062, 3064, 3088, 3097, 3109, 3123, 3161, 3163, 3178, 3184, 3187, 3203, 3552, 3652
Zero-point energy: 8.702 eV
Entropy at 298.15 K (vibrations below 60 cm^-1 counted as 60): 563.4 J/(mol K)
Rotational constants (GHz): 0.471, 0.274, 0.216